Calculated conformers of O=Cc1nc2ccc(C(F)(F)F)cc2[nH]1 (gas phase, atoms numbered as in the SMILES, hydrogens last, from a machine-learned potential, ±0.1 kcal/mol)

conformer	shape	ΔE (kcal/mol)
1	O1-C2-C3-N4 -179°; C7-C8-C9-F10 60°	0.00
2	O1-C2-C3-N4 -1°; C7-C8-C9-F10 153°	7.03